# Vibrations of CN(C)[C@@H]1C[C@]1(N)OC(F)(F)F, C6H11F3N2O (calculated, gas phase, harmonic)

Frequencies (harmonic, cm-1): 34, 72, 83, 143, 158, 197, 251, 255, 296, 320, 335, 360, 377, 432, 472, 486, 501, 566, 584, 635, 714, 754, 815, 822, 906, 942, 971, 993, 1038, 1064, 1071, 1121, 1126, 1136, 1184, 1199, 1227, 1257, 1265, 1307, 1316, 1321, 1336, 1424, 1442, 1468, 1493, 1503, 1506, 1512, 1523, 1673, 2947, 2951, 3066, 3081, 3085, 3129, 3134, 3168, 3271, 3522, 3612
Zero-point energy: 478 kJ/mol
Entropy at 298.15 K (vibrations below 60 cm^-1 counted as 60): 453.0 J/(mol K)
Rotational constants (GHz): 1.499, 0.628, 0.571